Calculated isomers of C8H11N3SSi (gas phase, 298.15 K, ±0.6 kcal/mol)

isomer: ΔH relative to the lowest isomer listed (kcal/mol)
C[Si](C)(C)c1cc2nnsc2cn1: 13.5
C[Si](C)(C)c1ccc2nsnc2n1: 0.0
C[Si](C)(C)c1cncc2nnsc12: 10.6